## Conformers, calculated (gas phase, atoms numbered as in the SMILES, hydrogens last, ±0.4 kJ/mol)

### CCO[C@]1(NC(C)=O)CCC[C@@H](/C=N\O)NCC1

{"conformer": "1", "shape": "C1-C2-O3-C4 172°; C2-O3-C4-N5 -65°; O3-C4-N5-C6 92°; C4-N5-C6-C7 -178°; C11-C12-C13-N14 -79°", "energy_above_the_lowest_kj_per_mol": 0.0}
{"conformer": "2", "shape": "C1-C2-O3-C4 164°; C2-O3-C4-N5 61°; O3-C4-N5-C6 -180°; C4-N5-C6-C7 -169°; C11-C12-C13-N14 -77°; hydrogen bond N16-H···O3 2.14 Å", "energy_above_the_lowest_kj_per_mol": 2.6}
{"conformer": "3", "shape": "C1-C2-O3-C4 -169°; C2-O3-C4-N5 -39°; O3-C4-N5-C6 -60°; C4-N5-C6-C7 175°; C11-C12-C13-N14 -76°", "energy_above_the_lowest_kj_per_mol": 3.3}
{"conformer": "4", "shape": "C1-C2-O3-C4 166°; C2-O3-C4-N5 -56°; O3-C4-N5-C6 -53°; C4-N5-C6-C7 178°; C11-C12-C13-N14 -165°", "energy_above_the_lowest_kj_per_mol": 4.9}
{"conformer": "5", "shape": "C1-C2-O3-C4 -169°; C2-O3-C4-N5 70°; O3-C4-N5-C6 -162°; C4-N5-C6-C7 -176°; C11-C12-C13-N14 -86°", "energy_above_the_lowest_kj_per_mol": 6.7}

### CS(=O)(=O)[C@@H]1C=C[C@H](Oc2ccccc2)C=C1

{"conformer": "1", "shape": "C1-S2-C5-C6 64°; C7-C8-O9-C10 -64°; C8-O9-C10-C11 92°", "energy_above_the_lowest_kj_per_mol": 0.0}
{"conformer": "2", "shape": "C1-S2-C5-C6 66°; C7-C8-O9-C10 159°; C8-O9-C10-C11 0°", "energy_above_the_lowest_kj_per_mol": 1.2}
{"conformer": "3", "shape": "C1-S2-C5-C6 64°; C7-C8-O9-C10 156°; C8-O9-C10-C11 5°", "energy_above_the_lowest_kj_per_mol": 1.3}
{"conformer": "4", "shape": "C1-S2-C5-C6 64°; C7-C8-O9-C10 -65°; C8-O9-C10-C11 0°", "energy_above_the_lowest_kj_per_mol": 9.1}
{"conformer": "5", "shape": "C1-S2-C5-C6 -62°; C7-C8-O9-C10 -64°; C8-O9-C10-C11 179°", "energy_above_the_lowest_kj_per_mol": 15.7}

### CS(=O)(=O)[C@@H]1C=C[C@@H](Oc2ccccc2)C=C1

{"conformer": "1", "shape": "C1-S2-C5-C6 64°; C7-C8-O9-C10 -79°; C8-O9-C10-C11 -178°", "energy_above_the_lowest_kj_per_mol": 0.0}
{"conformer": "2", "shape": "C1-S2-C5-C6 64°; C7-C8-O9-C10 -77°; C8-O9-C10-C11 178°", "energy_above_the_lowest_kj_per_mol": 0.0}
{"conformer": "3", "shape": "C1-S2-C5-C6 64°; C7-C8-O9-C10 65°; C8-O9-C10-C11 1°", "energy_above_the_lowest_kj_per_mol": 4.4}
{"conformer": "4", "shape": "C1-S2-C5-C6 63°; C7-C8-O9-C10 70°; C8-O9-C10-C11 172°", "energy_above_the_lowest_kj_per_mol": 4.5}
{"conformer": "5", "shape": "C1-S2-C5-C6 64°; C7-C8-O9-C10 63°; C8-O9-C10-C11 91°", "energy_above_the_lowest_kj_per_mol": 6.6}